**Reaction enthalpies from bond strengths, calculated (gas phase, 298.15 K, bond dissociation enthalpies in kJ/mol, from a machine-learned potential, ±3 kJ/mol)**

CC(C)CC(=O)Nc1cccc(N)c1 + S -> CC(C)CC(=O)S + Nc1cccc(N)c1; broken C-N in CC(C)CC(=O)Nc1cccc(N)c1 351.3, S-H in S 380.5; formed C-S in CC(C)CC(=O)S 311.7, N-H in Nc1cccc(N)c1 379.6; ΔH 731.8 - 691.3 = 40.5 kJ/mol

CC(C)CC(=O)Nc1cccc(O)c1 + F -> CF + CCCC(=O)Nc1cccc(O)c1; broken C-C in CC(C)CC(=O)Nc1cccc(O)c1 372.6, F-H in F 570.3; formed C-F in CF 461.5, C-H in CCCC(=O)Nc1cccc(O)c1 415.1; ΔH 942.9 - 876.6 = 66.3 kJ/mol